Bonds broken and formed, computed (gas phase, 298.15 K, bond dissociation enthalpies in kcal/mol, ±0.6 kcal/mol)

CCCc1cccc(C(F)(F)F)c1 + O -> CCCO + FC(F)(F)c1ccccc1; broken C-C in CCCc1cccc(C(F)(F)F)c1 103.7, O-H in O 118.6; formed C-O in CCCO 94.0, C-H in FC(F)(F)c1ccccc1 113.3; ΔH 222.3 - 207.3 = 15.0 kcal/mol